Calculated positions (Å), relaxed molecules. Atoms in no particular order

Positions:
F1 -1.631 0.775 -0.136
F2 -1.247 1.311 1.949
H3 -1.546 -0.562 1.331
H4 0.524 -0.704 -3.208
N5 0.667 -0.910 -0.129
C6 0.868 -0.763 -1.323
H7 0.844 1.128 0.446
C8 -1.046 0.351 1.013
N9 1.235 -0.732 -2.491
C10 0.438 0.179 0.797
H11 0.892 -0.073 1.753

SMILES: N=C=NCC(F)F


Positions:
H1 0.559 -2.854 -0.353
H2 -1.516 -0.687 -1.147
H3 2.294 2.257 -1.711
C4 -1.283 -0.812 1.539
O5 1.078 -0.912 -0.312
H6 1.864 -0.322 1.514
H7 0.917 -2.220 1.279
C8 0.417 -2.020 0.330
C9 1.602 0.026 0.521
H10 -1.290 4.349 -0.938
H11 -1.491 -2.448 -1.369
H12 -2.793 -1.695 -0.441
N13 -0.973 -1.841 0.560
C14 1.430 1.810 -1.217
H15 2.267 1.960 0.847
C16 -1.729 -1.650 -0.667
C17 1.817 1.282 0.137
C18 -0.514 3.631 -1.020
C19 0.367 2.814 -1.122
H20 -0.704 -0.985 2.445
H21 -2.340 -0.870 1.792
H22 1.091 0.986 -1.843
H23 -1.070 0.201 1.175

SMILES: C#CC/C=C\OCN(C)C